Geometry and vibrations (calculated, isolated molecules, Å, at the energy minimum)

CC[C@]12CCCCCC[C@H]1[C@H](C#N)[C@@H](CN)C2, C15H26N2:

Harmonic vibrations (cm^-1): 34, 51, 85, 99, 109, 131, 152, 186, 202, 206, 237, 245, 260, 270, 286, 308, 318, 342, 374, 384, 415, 444, 457, 504, 521, 557, 570, 614, 661, 713, 754, 776, 785, 836, 851, 852, 870, 904, 917, 938, 955, 975, 985, 1004, 1009, 1020, 1035, 1044, 1064, 1082, 1093, 1095, 1107, 1118, 1136, 1142, 1174, 1177, 1189, 1213, 1228, 1244, 1257, 1264, 1275, 1297, 1300, 1311, 1318, 1327, 1337, 1345, 1360, 1376, 1380, 1384, 1386, 1390, 1396, 1401, 1409, 1414, 1418, 1423, 1482, 1487, 1489, 1493, 1499, 1503, 1509, 1510, 1513, 1518, 1523, 1664, 2279, 2998, 3016, 3021, 3023, 3030, 3031, 3038, 3039, 3041, 3045, 3047, 3056, 3059, 3061, 3066, 3070, 3071, 3073, 3074, 3080, 3086, 3094, 3114, 3115, 3520, 3603
Zero-point energy: 1035 kJ/mol
Entropy at 298.15 K (vibrations below 60 cm^-1 counted as 60): 546.8 J/(mol K)
Rotational constants (GHz): 0.614, 0.344, 0.312

43
CC[C@]12CCCCCC[C@H]1[C@H](C#N)[C@@H](CN)C2 C15H26N2
H 4.050 1.280 0.246
C 0.548 -0.161 -1.844
H 3.149 -0.394 -1.188
H -0.588 -1.331 2.123
H 1.919 -0.389 0.512
H -0.522 2.324 1.153
C -0.102 0.273 0.691
H 0.942 -1.127 -1.512
C 3.035 0.635 -1.536
H -1.488 2.068 3.387
H 0.066 1.247 3.372
C 1.387 0.442 0.978
C -0.580 -1.137 1.050
H 1.210 2.293 -0.116
H 1.913 0.468 -3.336
C -1.777 -0.486 -0.924
H -1.427 0.317 3.284
H 1.556 0.330 2.050
C -1.960 -1.246 0.413
H -1.950 1.343 1.065
C 1.962 1.775 0.482
C 1.708 0.744 -2.301
H -2.679 -3.108 1.194
C -0.922 1.348 1.434
H -0.034 -0.382 -2.741
H -2.052 -4.263 -0.987
H -2.682 -0.717 1.037
H 2.178 2.439 1.322
H -1.646 -1.235 -1.707
H 3.857 0.798 -2.235
H 3.491 2.592 -0.768
H 0.102 -1.858 0.589
N -1.573 -3.458 -0.611
H 1.373 1.784 -2.336
H -3.442 -2.608 -0.307
H -0.806 -3.812 -0.057
C -2.484 -2.662 0.213
C -0.940 1.233 2.952
C -0.470 0.370 -0.819
H -0.694 1.407 -1.078
N -3.889 0.945 -1.510
C 3.212 1.613 -0.372
C -2.954 0.308 -1.264

CC[C@]12CCCCO[C@H]1CCN[C@H]2N(C)C, C13H26N2O:

Harmonic vibrations (cm^-1): 54, 73, 92, 149, 157, 181, 192, 193, 228, 231, 242, 258, 279, 306, 311, 324, 335, 360, 409, 425, 430, 466, 468, 497, 550, 584, 599, 685, 720, 760, 808, 831, 844, 859, 892, 912, 940, 944, 969, 981, 998, 1015, 1040, 1055, 1069, 1074, 1086, 1096, 1114, 1124, 1149, 1161, 1172, 1178, 1185, 1187, 1205, 1225, 1241, 1247, 1270, 1282, 1312, 1314, 1324, 1338, 1344, 1356, 1371, 1379, 1383, 1398, 1404, 1407, 1411, 1417, 1424, 1435, 1446, 1475, 1482, 1486, 1489, 1492, 1495, 1500, 1505, 1507, 1509, 1512, 1516, 1519, 1520, 1526, 2925, 2935, 2950, 2958, 3010, 3022, 3025, 3032, 3037, 3039, 3052, 3053, 3065, 3072, 3072, 3075, 3083, 3084, 3094, 3096, 3108, 3118, 3120, 3121, 3177, 3508
Zero-point energy: 1020 kJ/mol
Entropy at 298.15 K (vibrations below 60 cm^-1 counted as 60): 518.5 J/(mol K)
Rotational constants (GHz): 0.798, 0.419, 0.401

42
CC[C@]12CCCCO[C@H]1CCN[C@H]2N(C)C C13H26N2O
C 0.887 0.759 -1.566
C -0.025 1.092 0.756
C 1.093 3.104 1.483
N 1.219 1.676 1.248
C -2.083 -0.909 0.332
H -0.298 2.598 -1.693
H 2.014 -2.917 -0.495
H 1.448 -1.999 -1.870
H -1.090 -3.018 -2.783
C -1.190 -2.627 -1.771
H -0.412 -3.339 0.128
O -1.184 -1.223 -1.963
H -2.732 -0.189 2.259
H 2.062 -0.692 0.232
H -3.083 -1.146 -0.037
H 2.064 3.507 1.768
H -2.161 -2.956 -1.388
H 1.838 -0.036 2.302
H -0.583 1.926 0.304
H 0.770 3.608 0.574
H -1.660 -1.808 0.776
C 0.177 0.062 -0.389
C 1.183 -2.309 -0.858
H 1.793 1.211 -1.157
H 0.188 -4.173 -1.283
C 0.096 1.811 -2.337
N -0.817 0.504 1.838
H 0.711 -1.459 1.048
C -2.165 0.168 1.400
C 1.806 1.040 2.419
H -1.746 0.515 -1.174
H -0.736 1.369 -2.881
C 1.062 -1.103 0.076
H 0.746 2.292 -3.069
C -1.234 -0.384 -0.816
H 2.824 1.410 2.535
H 1.261 1.262 3.347
H -0.868 1.171 2.598
H 1.203 -0.005 -2.275
C -0.065 -3.184 -0.895
H -2.695 1.041 0.988
H 0.382 3.347 2.290